## Calculated reaction thermochemistry (gas phase, 298.15 K, ±0.03 eV)

reaction	reaction enthalpy (eV)	Gibbs energy of reaction (eV)	log10 K
CC(=O)NC1NCCO1 + C → CC + O=CNC1NCCO1	0.413	0.407	-6.9
C1=CC=CC(C2CC2)C=C1 + C=C → C1=CC2CCC1C=CC2C1CC1	-1.228	-0.633	10.7
O=CC1CCCCCC1 + C#N → N#CC(O)C1CCCCCC1	-0.583	-0.102	1.7
O=C(NC1CC2CCCC2C1)c1cccc(F)c1 + ClCl → O=C(NC1CC2CCCC2C1)c1ccc(Cl)c(F)c1 + Cl	-1.158	-1.129	19.1
O=Cc1nccc(Cc2ccccc2)n1 + C#N → N#CC(O)c1nccc(Cc2ccccc2)n1	-0.723	-0.222	3.8
C=CCC1NC1c1ccccc1 + ClCl → C=CC(Cl)C1NC1c1ccccc1 + Cl	-1.297	-1.260	21.3